Computed tautomeric equilibria (isolated molecules, 298.15 K, machine-learned potential, ±2 kJ/mol):

tautomer A: tautomer B; ΔH (A to B) (kJ/mol); ΔG (A to B) (kJ/mol)
- NCC1CC(F)CC=C1O: NCC1CC(F)CCC1=O; -35; -37
- NCC1=C(O)CCC(F)C1: NCC1CC(F)CCC1=O; -27; -27
- CCC(CC(C)C)N=O: CCC(CC(C)C)=NO; -75; -71
- COCCC(O)=CC1CCC1: COCC=C(O)CC1CCC1; -2; -1
- COCCC(=O)CC1CCC1: COCC=C(O)CC1CCC1; 33; 36
- C=C(O)OC=COCP(C)C: CC(=O)OC=COCP(C)C; -107; -112
- CC(O)=NNc1cc(C(F)F)ncn1: CC(=O)NNc1cc(C(F)F)ncn1; -25; -26
- C=C(O)NN=c1cc(C(F)F)nc[nH]1: CC(=O)NNc1cc(C(F)F)ncn1; -130; -134
- CC(=O)NN=c1cc(C(F)F)nc[nH]1: CC(=O)NNc1cc(C(F)F)ncn1; -25; -29
- C=C(O)COc1cccc(N)c1: CC(=O)COc1cccc(N)c1; -48; -50
- CC(O)=COc1cccc(N)c1: CC(=O)COc1cccc(N)c1; -32; -32